A relaxed molecule: calculated positions (bohr); atoms in no particular order

atom,x (bohr),y (bohr),z (bohr)
C1,0.175,1.538,-1.225
H2,-1.266,2.593,-2.239
O3,-4.558,1.148,0.422
O4,3.450,3.157,3.033
H5,-6.117,1.220,1.345
O6,1.205,-0.624,-5.480
C7,-0.499,1.260,1.506
H8,-3.693,-1.724,-3.802
H9,-2.810,-3.328,-0.954
C10,4.082,0.527,3.035
H11,-1.977,-4.636,-3.959
O12,2.416,-2.873,-1.547
H13,1.987,2.502,-1.406
H14,5.185,-0.087,4.644
N15,-2.762,1.148,2.360
C16,1.484,1.356,3.483
H17,4.591,-0.265,1.223
H18,0.744,1.335,5.389
S19,0.654,-1.347,-2.932
C20,-2.288,-2.906,-2.893

SMILES: CS(=O)(=O)C/C(=N\O)[C@H]1CO1